Computed bond dissociation enthalpies (isolated molecules, 298.15 K, ±0.5 kcal/mol):

CSC1CCCC(N)C1

{"bond": "C-S", "radicals_formed": "[CH3] + NC1CCCC([S])C1", "bond_dissociation_enthalpy_kcal_per_mol": 73.5}
{"bond": "C-S", "radicals_formed": "C[S] + NC1C[CH]CCC1", "bond_dissociation_enthalpy_kcal_per_mol": 72.5}
{"bond": "C-N", "radicals_formed": "CSC1C[CH]CCC1 + [NH2]", "bond_dissociation_enthalpy_kcal_per_mol": 86.5}
{"bond": "C-H", "radicals_formed": "[CH2]SC1CCCC(N)C1 + [H]", "bond_dissociation_enthalpy_kcal_per_mol": 93.4}
{"bond": "C-H", "radicals_formed": "CS[C]1CCCC(N)C1 + [H]", "bond_dissociation_enthalpy_kcal_per_mol": 92.4}
{"bond": "C-H", "radicals_formed": "CSC1[CH]CCC(N)C1 + [H]", "bond_dissociation_enthalpy_kcal_per_mol": 99.5}
{"bond": "C-H", "radicals_formed": "CSC1C[CH]CC(N)C1 + [H]", "bond_dissociation_enthalpy_kcal_per_mol": 98.9}
{"bond": "C-H", "radicals_formed": "CSC1CC[CH]C(N)C1 + [H]", "bond_dissociation_enthalpy_kcal_per_mol": 99.7}
{"bond": "C-H", "radicals_formed": "CSC1CCC[C](N)C1 + [H]", "bond_dissociation_enthalpy_kcal_per_mol": 91.0}
{"bond": "N-H", "radicals_formed": "CSC1CCCC([NH])C1 + [H]", "bond_dissociation_enthalpy_kcal_per_mol": 100.6}
{"bond": "C-H", "radicals_formed": "CSC1[CH]C(N)CCC1 + [H]", "bond_dissociation_enthalpy_kcal_per_mol": 100.5}

C#CC(C)CCCC

{"bond": "C-C", "radicals_formed": "[C]#C + C[CH]CCCC", "bond_dissociation_enthalpy_kcal_per_mol": 123.9}
{"bond": "C-C", "radicals_formed": "C#C[CH]CCCC + [CH3]", "bond_dissociation_enthalpy_kcal_per_mol": 78.3}
{"bond": "C-C", "radicals_formed": "C#C[CH]C + [CH2]CCC", "bond_dissociation_enthalpy_kcal_per_mol": 77.6}
{"bond": "C-C", "radicals_formed": "C#CC([CH2])C + [CH2]CC", "bond_dissociation_enthalpy_kcal_per_mol": 90.4}
{"bond": "C-C", "radicals_formed": "C#CC(C)C[CH2] + [CH2]C", "bond_dissociation_enthalpy_kcal_per_mol": 88.6}
{"bond": "C-C", "radicals_formed": "C#CC(C)CC[CH2] + [CH3]", "bond_dissociation_enthalpy_kcal_per_mol": 89.4}
{"bond": "C-H", "radicals_formed": "[C]#CC(C)CCCC + [H]", "bond_dissociation_enthalpy_kcal_per_mol": 133.0}
{"bond": "C-H", "radicals_formed": "C#C[C](C)CCCC + [H]", "bond_dissociation_enthalpy_kcal_per_mol": 86.9}
{"bond": "C-H", "radicals_formed": "C#CC([CH2])CCCC + [H]", "bond_dissociation_enthalpy_kcal_per_mol": 102.6}
{"bond": "C-H", "radicals_formed": "C#CC(C)[CH]CCC + [H]", "bond_dissociation_enthalpy_kcal_per_mol": 100.2}
{"bond": "C-H", "radicals_formed": "C#CC(C)C[CH]CC + [H]", "bond_dissociation_enthalpy_kcal_per_mol": 99.4}
{"bond": "C-H", "radicals_formed": "C#CC(C)CC[CH]C + [H]", "bond_dissociation_enthalpy_kcal_per_mol": 98.7}
{"bond": "C-H", "radicals_formed": "C#CC(C)CCC[CH2] + [H]", "bond_dissociation_enthalpy_kcal_per_mol": 101.5}

N#CC1CCC(=O)C(C=O)C1

{"bond": "C-C", "radicals_formed": "[C]#N + O=CC1C[CH]CCC1=O", "bond_dissociation_enthalpy_kcal_per_mol": 119.5}
{"bond": "C-C", "radicals_formed": "N#CC1C[CH]C(=O)CC1 + [CH]=O", "bond_dissociation_enthalpy_kcal_per_mol": 74.2}
{"bond": "C-H", "radicals_formed": "N#C[C]1CCC(=O)C(C=O)C1 + [H]", "bond_dissociation_enthalpy_kcal_per_mol": 91.6}
{"bond": "C-H", "radicals_formed": "N#CC1[CH]CC(=O)C(C=O)C1 + [H]", "bond_dissociation_enthalpy_kcal_per_mol": 100.4}
{"bond": "C-H", "radicals_formed": "N#CC1C[CH]C(=O)C(C=O)C1 + [H]", "bond_dissociation_enthalpy_kcal_per_mol": 91.2}
{"bond": "C-H", "radicals_formed": "N#CC1CCC(=O)[C](C=O)C1 + [H]", "bond_dissociation_enthalpy_kcal_per_mol": 86.4}
{"bond": "C-H", "radicals_formed": "N#CC1CCC(=O)C([C]=O)C1 + [H]", "bond_dissociation_enthalpy_kcal_per_mol": 91.5}
{"bond": "C-H", "radicals_formed": "N#CC1[CH]C(C=O)C(=O)CC1 + [H]", "bond_dissociation_enthalpy_kcal_per_mol": 100.4}